Bond lengths and angles (computed, isolated molecules, atoms numbered as in the SMILES, hydrogens last):

**NC/C=N\CCC(=O)O**

bond: length (Å)
N1-C2: 1.461
C2-C3: 1.509
C3=N4: 1.272
N4-C5: 1.453
C5-C6: 1.519
C6-C7: 1.503
C7=O8: 1.206
C7-O9: 1.345
N1-H10: 1.012
N1-H11: 1.013
C2-H12: 1.086
C2-H13: 1.091
C3-H14: 1.092
C5-H15: 1.090
C5-H16: 1.090
C6-H17: 1.088
C6-H18: 1.092
O9-H19: 0.966

angle: value (degrees)
N1-C2-C3: 112.5
C2-C3-N4: 131.1
C3-N4-C5: 121.0
N4-C5-C6: 108.3
C5-C6-C7: 111.8
C6-C7-O8: 125.7
C6-C7-O9: 112.0
O8-C7-O9: 122.3

**NC/C=N/CCl**

bond: length (Å)
N1-C2: 1.447
C2-C3: 1.502
C3=N4: 1.269
N4-C5: 1.438
C5-Cl6: 1.784
N1-H7: 1.012
N1-H8: 1.012
C2-H9: 1.093
C2-H10: 1.093
C3-H11: 1.097
C5-H12: 1.085
C5-H13: 1.091

angle: value (degrees)
N1-C2-C3: 116.7
C2-C3-N4: 121.9
C3-N4-C5: 116.0
N4-C5-Cl6: 109.6

**NC/C=N/CO**

bond: length (Å)
N1-C2: 1.448
C2-C3: 1.503
C3=N4: 1.267
N4-C5: 1.448
C5-O6: 1.404
N1-H7: 1.012
N1-H8: 1.012
C2-H9: 1.093
C2-H10: 1.093
C3-H11: 1.097
C5-H12: 1.093
C5-H13: 1.093
O6-H14: 0.960

angle: value (degrees)
N1-C2-C3: 116.7
C2-C3-N4: 122.3
C3-N4-C5: 117.2
N4-C5-O6: 110.2

**NC/C=N\CO**

bond: length (Å)
N1-C2: 1.471
C2-C3: 1.520
C3=N4: 1.269
N4-C5: 1.446
C5-O6: 1.400
N1-H7: 1.012
N1-H8: 1.012
C2-H9: 1.089
C2-H10: 1.092
C3-H11: 1.089
C5-H12: 1.088
C5-H13: 1.095
O6-H14: 0.971

angle: value (degrees)
N1-C2-C3: 111.3
C2-C3-N4: 130.7
C3-N4-C5: 125.0
N4-C5-O6: 119.0

**NC/C=N/Cc1ccccc1**

bond: length (Å)
N1-C2: 1.449
C2-C3: 1.505
C3=N4: 1.266
N4-C5: 1.456
C5-C6: 1.507
C6:C7: 1.396
C7:C8: 1.388
C8:C9: 1.393
C9:C10: 1.388
C10:C11: 1.393
C11:C6: 1.391
N1-H12: 1.012
N1-H13: 1.012
C2-H14: 1.093
C2-H15: 1.093
C3-H16: 1.098
C5-H17: 1.097
C5-H18: 1.092
C7-H19: 1.081
C8-H20: 1.081
C9-H21: 1.081
C10-H22: 1.081
C11-H23: 1.083

angle: value (degrees)
N1-C2-C3: 116.5
C2-C3-N4: 122.0
C3-N4-C5: 117.2
N4-C5-C6: 110.6
C5-C6-C7: 120.4
C5-C6-C11: 120.6
C7-C6-C11: 119.0
C6-C7-C8: 120.4
C7-C8-C9: 120.2
C8-C9-C10: 119.7
C9-C10-C11: 120.0
C10-C11-C6: 120.7

**NC/C=N\Cc1ccccc1**

bond: length (Å)
N1-C2: 1.465
C2-C3: 1.509
C3=N4: 1.273
N4-C5: 1.468
C5-C6: 1.509
C6:C7: 1.397
C7:C8: 1.389
C8:C9: 1.393
C9:C10: 1.389
C10:C11: 1.393
C11:C6: 1.392
N1-H12: 1.014
N1-H13: 1.012
C2-H14: 1.090
C2-H15: 1.087
C3-H16: 1.091
C5-H17: 1.092
C5-H18: 1.090
C7-H19: 1.082
C8-H20: 1.081
C9-H21: 1.081
C10-H22: 1.081
C11-H23: 1.083

angle: value (degrees)
N1-C2-C3: 112.6
C2-C3-N4: 129.2
C3-N4-C5: 118.4
N4-C5-C6: 111.5
C5-C6-C7: 120.1
C5-C6-C11: 121.0
C7-C6-C11: 118.9
C6-C7-C8: 120.5
C7-C8-C9: 120.2
C8-C9-C10: 119.6
C9-C10-C11: 120.0
C10-C11-C6: 120.7